## Geometry, computed (isolated molecules, Å, at the energy minimum)

### CC(=O)NCNC(=O)OCCN, C6H13N3O3

25
C6H13N3O3
O -0.0794 -1.4365 0.8681
C 0.6855 -0.3403 1.0085
O 1.3622 1.1554 -2.6628
C 1.0170 2.0252 -1.8798
O 0.5737 0.4639 1.9072
N -2.6085 -2.5475 0.2558
H 0.4810 3.6727 -3.0960
H -1.7005 -0.7070 1.9234
H 3.1235 0.8137 -0.8583
N 1.6180 -0.2674 0.0190
H 1.4331 -0.7938 -0.8181
N 1.5037 2.0677 -0.6086
H -1.2347 -3.6803 1.4622
H 2.7464 1.2621 0.8202
C 2.3281 0.9777 -0.1392
H -0.8703 2.6612 -2.6060
C -1.0813 -1.6005 1.8867
H -3.1788 -3.3424 0.0039
C 0.0549 3.1182 -2.2632
H -0.1574 3.8036 -1.4464
H -0.5905 -1.7379 2.8487
H 1.0371 2.6344 0.0767
C -1.8946 -2.8067 1.5009
H -1.9425 -2.4160 -0.4940
H -2.6255 -2.9794 2.2911

Rotational constants (GHz): 1.503, 0.439, 0.390

### CC(=O)NCOC(=O)NCC=O, C6H10N2O4

22
C6H10N2O4
C -2.0497 -2.1348 -0.2966
C -1.2977 1.5226 -0.0311
H -1.0936 -2.5754 -0.0143
N 2.0480 1.0763 1.0146
H -2.7168 -2.1652 0.5624
H -2.4709 -2.7059 -1.1172
C -1.7883 -0.7289 -0.7618
H 2.4011 -1.1191 -1.6305
C 0.7029 1.2848 1.1451
H -1.7862 -0.0838 1.1864
O 1.2814 -1.3976 0.0173
H -1.5833 1.8312 -1.0284
O 0.1428 1.5279 -0.0553
H 2.3734 1.3080 -1.0356
H 3.6715 0.5285 -0.1564
C 2.0461 -0.7515 -0.6530
O 0.1025 1.2843 2.1944
H -1.6411 2.2158 0.7286
C 2.5855 0.6004 -0.2345
H 2.4484 0.6995 1.8567
O -1.5611 -0.4428 -1.9202
N -1.8151 0.2256 0.2296

Rotational constants (GHz): 1.311, 0.781, 0.622

### CC(=O)NCOC(=O)NCCc1ccccc1, C12H16N2O3

33
C12H16N2O3
H 2.4893 2.3774 2.7835
H 1.6030 -0.7390 5.5820
C -0.3010 -0.2797 -0.9919
N -1.4800 0.9361 -3.3545
H 2.2665 0.7683 0.9255
H -3.1140 -0.0966 -5.0193
H -4.3388 0.1313 -3.7623
H 0.4522 1.3595 -2.7782
H -4.2132 1.3022 -5.0711
C 2.0557 0.9272 4.3050
C 1.7993 -0.8976 2.1922
H -1.2898 -0.0077 -3.6423
C 2.2430 1.3459 2.9931
N -0.4727 -0.7212 0.2732
C -0.5658 1.5272 -2.4414
H 2.1567 1.6299 5.1196
C 1.5860 -1.8629 1.0601
H 1.3762 -2.3415 3.7225
H 1.9529 -2.8530 1.3361
O 0.1270 -0.9425 -1.9166
O -3.0425 2.5630 -3.1303
H -0.4660 -2.3415 1.5474
C 1.6154 -1.3058 3.5145
C -2.7166 1.4824 -3.5792
C -3.6420 0.6443 -4.4237
H -0.7976 2.5809 -2.3519
H 2.1371 -1.5415 0.1757
H -0.6650 -0.0186 0.9661
C 2.1153 0.4383 1.9455
C 1.7431 -0.4037 4.5639
C 0.1041 -1.9817 0.6918
O -0.6965 1.0069 -1.1083
H -0.0213 -2.6862 -0.1269

Rotational constants (GHz): 1.142, 0.181, 0.168